Calculated enthalpies of isomers (gas phase, 298.15 K)

**C16H20Cl2FN3O (±0.014 eV)**

| isomer | enthalpy above the lowest of these (eV) |
| --- | --- |
| C#Cc1cc([C@@H](O)[C@@H]2CC[C@H](Cl)CC[C@H](NN)C2)c(F)c(Cl)n1 | 0.079 |
| C#Cc1cc([C@@H](O)[C@@H]2CC[C@@H](Cl)CC[C@H](NN)C2)c(F)c(Cl)n1 | 0.000 |
| C#Cc1cc([C@@H](O)[C@@H]2CC[C@H](Cl)CC[C@@H](NN)C2)c(F)c(Cl)n1 | 0.072 |
| C#Cc1cc([C@@H](O)[C@@H]2CC[C@@H](Cl)CC[C@@H](NN)C2)c(F)c(Cl)n1 | 0.110 |

**C10H9ClN4O5 (±0.013 eV)**

| isomer | enthalpy above the lowest of these (eV) |
| --- | --- |
| O=C(/C=C(\COc1nnon1)OCc1cocn1)CCl | 0.000 |
| O=C(/C=C(/COc1nnon1)OCc1cocn1)CCl | 0.077 |

**C13H17N3O2Si (±0.04 eV)**

| isomer | enthalpy above the lowest of these (eV) |
| --- | --- |
| Cc1ccc2nn(C)nc2c1[Si](C)(CC=O)CC=O | 2.804 |
| CC(=O)C[Si@@](C)(CC(N)=O)c1nc2ccccc2[nH]1 | 0.000 |

**C8H12N2 (±0.009 eV)**

| isomer | enthalpy above the lowest of these (eV) |
| --- | --- |
| N#C[C@@H]1CN[C@@H]2CC[C@@H]2C1 | 0.049 |
| N#C[C@@H]1CN[C@@H]2CC[C@H]2C1 | 0.306 |
| N#C[C@@H]1CN[C@H]2CC[C@@H]2C1 | 0.308 |
| N#C[C@@H]1CN[C@H]2CC[C@H]2C1 | 0.000 |

**C11H14N2O3S (±0.03 eV)**

| isomer | enthalpy above the lowest of these (eV) |
| --- | --- |
| COC(=O)c1nc(SC)nc2c1COC[C@@H]2C | 0.000 |
| CC(=O)[C@@H]1C[C@@H](S(C)(=O)=O)Cc2cnncc21 | 0.928 |
| COc1ccc([C@@](N)(C#N)CS(C)(=O)=O)cc1 | 0.866 |
| C=C[C@]1([N+](=O)[O-])CC[C@H](Oc2ccns2)CC1 | 3.399 |

**C17H30N4O (±0.04 eV)**

| isomer | enthalpy above the lowest of these (eV) |
| --- | --- |
| CC(C)/C(=C/C1CCC1)N1CNC[C@@H](/C=N/O)[C@@H]2CCN[C@@H]21 | 4.274 |
| O=C(N[C@@H]1C[C@@H]2CCCC[C@H]2N1)[C@@H]1C[C@@H]2NCCC[C@@H]2CN1 | 0.000 |
| O=C(N[C@@H]1CC[C@H]2NCCCCC[C@@H]21)N1CN[C@@H]2CCC[C@@H]21 | 0.479 |
| O=C(N[C@@]12CCCCC[C@@H]1[C@H]1CCCN[C@H]1C2)N1CCCN1 | 0.733 |